Calculated bond dissociation enthalpy by substituent (gas phase, 298.15 K, ±2 kJ/mol)

substituent: molecule; product; bond dissociation enthalpy (kJ/mol)
- 4-chlorophenyl: O=C1CC(c2ccc(Cl)cc2)C(=O)N1; O=C1C[C](c2ccc(Cl)cc2)C(=O)N1 + [H]; 335.1
- 4-pyridyl: O=C1CC(c2ccncc2)C(=O)N1; O=C1C[C](c2ccncc2)C(=O)N1 + [H]; 342.6
- 2-hydroxyethyl: O=C1CC(CCO)C(=O)N1; O=C1C[C](CCO)C(=O)N1 + [H]; 375.4
- carboxy: O=C1CC(C(=O)O)C(=O)N1; O=C1C[C](C(=O)O)C(=O)N1 + [H]; 375.4
- acetoxy: CC(=O)OC1CC(=O)NC1=O; CC(=O)O[C]1CC(=O)NC1=O + [H]; 388.6
- hydroxymethyl: O=C1CC(CO)C(=O)N1; O=C1C[C](CO)C(=O)N1 + [H]; 389.2
- methoxymethyl: COCC1CC(=O)NC1=O; COC[C]1CC(=O)NC1=O + [H]; 389.8
- nitro: O=C1CC([N+](=O)[O-])C(=O)N1; O=C1C[C]([N+](=O)[O-])C(=O)N1 + [H]; 404.6

- tert-butyl: CNS(=O)(=O)c1cccc(C(C)(C)C)c1; CNS(=O)(=O)c1c[c]cc(C(C)(C)C)c1 + [H]; 471.9
- isopropyl: CNS(=O)(=O)c1cccc(C(C)C)c1; CNS(=O)(=O)c1c[c]cc(C(C)C)c1 + [H]; 472.5
- methoxy: CNS(=O)(=O)c1cccc(OC)c1; CNS(=O)(=O)c1c[c]cc(OC)c1 + [H]; 473.0
- hydroxy: CNS(=O)(=O)c1cccc(O)c1; CNS(=O)(=O)c1c[c]cc(O)c1 + [H]; 473.5
- mercapto: CNS(=O)(=O)c1cccc(S)c1; CNS(=O)(=O)c1c[c]cc(S)c1 + [H]; 473.5
- chloro: CNS(=O)(=O)c1cccc(Cl)c1; CNS(=O)(=O)c1c[c]cc(Cl)c1 + [H]; 474.1
- ethynyl: C#Cc1cccc(S(=O)(=O)NC)c1; C#Cc1c[c]cc(S(=O)(=O)NC)c1 + [H]; 474.2
- acetoxy: CNS(=O)(=O)c1cccc(OC(C)=O)c1; CNS(=O)(=O)c1c[c]cc(OC(C)=O)c1 + [H]; 474.3

- amino: NCC(=O)COS(=O)(=O)O; N[CH]C(=O)COS(=O)(=O)O + [H]; 310.8
- methyl: CCC(=O)COS(=O)(=O)O; C[CH]C(=O)COS(=O)(=O)O + [H]; 380.1
- formyl: O=CCC(=O)COS(=O)(=O)O; O=C[CH]C(=O)COS(=O)(=O)O + [H]; 381.8
- aminomethyl: NCCC(=O)COS(=O)(=O)O; NC[CH]C(=O)COS(=O)(=O)O + [H]; 390.7
- carbamoyl: NC(=O)CC(=O)COS(=O)(=O)O; NC(=O)[CH]C(=O)COS(=O)(=O)O + [H]; 403.6
- H: CC(=O)COS(=O)(=O)O; [CH2]C(=O)COS(=O)(=O)O + [H]; 404.7
- trifluoromethyl: O=C(COS(=O)(=O)O)CC(F)(F)F; O=C([CH]C(F)(F)F)COS(=O)(=O)O + [H]; 412.7